Bond strengths of NCCC(O)CCN (computed, gas phase, 298.15 K, ±0.5 kcal/mol)

bond: radicals formed | bond dissociation enthalpy (kcal/mol)
C-C: [CH2]N + [CH2]C(O)CCN | 83.5
C-C: [CH2]CN + NCC[CH]O | 85.5
C-N: amino radical, [NH2] + [CH2]CC(O)CCN | 86.0
C-H: NCC[C](O)CCN + hydrogen atom, [H] | 92.0
C-H: N[CH]CC(O)CCN + hydrogen atom, [H] | 92.9
C-O: NCC[CH]CCN + hydroxyl radical, [OH] | 99.2
C-H: NC[CH]C(O)CCN + hydrogen atom, [H] | 100.1
N-H: [NH]CCC(O)CCN + hydrogen atom, [H] | 100.3
O-H: NCCC([O])CCN + hydrogen atom, [H] | 108.7